# Calculated reaction energies (isolated molecules, 298.15 K, ±0.6 kcal/mol)

| reaction | type | reaction enthalpy (kcal/mol) | Gibbs energy of reaction (kcal/mol) | log10 K |
| --- | --- | --- | --- | --- |
| CC(=O)CCC(=O)OO + C (methane) -> CC (ethane) + O=CCCC(=O)OO | exchange of groups with methane | 10.6 | 10.0 | -7.4 |
| CC(=O)CCC(=O)OO + NO (hydroxylamine) -> CC(CCC(=O)OO)=NO + O (water) | oxime formation | -9.7 | -8.5 | 6.2 |
| CC(=O)CCC(=O)OO + ClCl (chlorine) -> CC(=O)CC(Cl)C(=O)OO + Cl (hydrogen chloride) | chlorination of a saturated carbon | -24.4 | -23.9 | 17.5 |
| CC(=O)CCC(=O)OO + [H][H] (hydrogen) -> CC(O)CCC(=O)OO | hydrogenation of the C=O bond | -13.5 | -4.4 | 3.2 |
| CC(=O)CCC(=O)OO + C#N (hydrogen cyanide) -> CC(O)(C#N)CCC(=O)OO | addition of hydrogen cyanide to the carbonyl group | -9.2 | 2.3 | -1.7 |
| CC(=O)CCC(=O)OO + [H][H] (hydrogen) -> CC(=O)CCC(=O)O + O (water) | reduction of the hydroperoxide with hydrogen | -78.6 | -81.1 | 59.5 |
| CC(=O)CCC(=O)OO + CN (methylamine) -> CN=C(C)CCC(=O)OO + O (water) | imine formation with methylamine | -1.2 | -0.1 | 0.0 |
| CC(=O)CCC(=O)OO + ClCl (chlorine) -> CC(=O)C(Cl)CC(=O)OO + Cl (hydrogen chloride) | chlorination of a saturated carbon | -26.3 | -25.8 | 18.9 |
| CC(O)(C#N)CN + O (water) -> CC(O)(CN)C(N)=O | addition of water to the C≡N bond | -22.5 | -11.0 | 8.1 |
| CC(O)(C#N)CN + ClCl (chlorine) -> CC(O)(C#N)C(N)Cl + Cl (hydrogen chloride) | chlorination of a saturated carbon | -32.0 | -31.2 | 22.9 |
| CC(O)(C#N)CN -> CC(C#N)=CN + O (water) | loss of water | 2.7 | -9.1 | 6.7 |
| CC(O)(C#N)CN + C (methane) -> CC(O)C#N + CCN (ethylamine) | exchange of groups with methane | 11.1 | 8.4 | -6.1 |
| CC(O)(C#N)CN -> C=C(C#N)CN + O (water) | loss of water | 13.9 | 2.2 | -1.6 |
| CC(O)(C#N)CN + C (methane) -> CC (ethane) + N#CC(O)CN | exchange of groups with methane | 8.1 | 6.9 | -5.1 |
| CC(O)(C#N)CN + ClCl (chlorine) -> N#CC(O)(CN)CCl + Cl (hydrogen chloride) | chlorination of a saturated carbon | -25.0 | -24.5 | 18.0 |
| C=CN(C)CS(C)=O + ClCl (chlorine) -> C=CN(CCl)CS(C)=O + Cl (hydrogen chloride) | chlorination of a saturated carbon | -31.9 | -31.3 | 23.0 |
| C=CN(C)CS(C)=O + [H][H] (hydrogen) -> CCN(C)CS(C)=O | hydrogenation of the C=C bond | -24.2 | -15.9 | 11.7 |
| C=CN(C)CS(C)=O + C=CC=C (1,3-butadiene) -> CN(CS(C)=O)C1CC=CCC1 | Diels-Alder reaction with 1,3-butadiene | -33.1 | -18.2 | 13.3 |
| C=CN(C)CS(C)=O + Br (hydrogen bromide) -> CN(CCBr)CS(C)=O | addition of hydrogen bromide to the C=C bond | -11.5 | -0.5 | 0.4 |
| C=CN(C)CS(C)=O + ClCl (chlorine) -> C=CN(C)CS(=O)CCl + Cl (hydrogen chloride) | chlorination of a saturated carbon | -24.5 | -24.1 | 17.7 |
| C=CN(C)CS(C)=O + Cl (hydrogen chloride) -> CN(CCCl)CS(C)=O | addition of hydrogen chloride to the C=C bond | -8.0 | 2.4 | -1.8 |
| C=CN(C)CS(C)=O + Cl (hydrogen chloride) -> CC(Cl)N(C)CS(C)=O | addition of hydrogen chloride to the C=C bond | -15.7 | -5.2 | 3.8 |
| C=CN(C)CS(C)=O + O (water) -> CC(O)N(C)CS(C)=O | addition of water to the C=C bond | -11.0 | 1.1 | -0.8 |
| C=C(C)CC(=O)CF + ClCl (chlorine) -> C=C(C)CC(=O)C(F)Cl + Cl (hydrogen chloride) | chlorination of a saturated carbon | -28.7 | -27.9 | 20.4 |
| C=C(C)CC(=O)CF + ClCl (chlorine) -> C=C(CCl)CC(=O)CF + Cl (hydrogen chloride) | chlorination of a saturated carbon | -28.2 | -27.5 | 20.2 |
| C=C(C)CC(=O)CF + NO (hydroxylamine) -> C=C(C)CC(CF)=NO + O (water) | oxime formation | -12.3 | -10.5 | 7.7 |
| C=C(C)CC(=O)CF + Cl (hydrogen chloride) -> CC(CCl)CC(=O)CF | addition of hydrogen chloride to the C=C bond | -14.5 | -3.5 | 2.5 |
| C=C(C)CC(=O)CF + CN (methylamine) -> C=C(C)CC(CF)=NC + O (water) | imine formation with methylamine | -1.8 | -0.7 | 0.5 |
| C=C(C)CC(=O)CF + C#N (hydrogen cyanide) -> C=C(C)CC(O)(C#N)CF | addition of hydrogen cyanide to the carbonyl group | -12.7 | -0.7 | 0.5 |
| C=C(C)CC(=O)CF + Cl (hydrogen chloride) -> CC(C)(Cl)CC(=O)CF | addition of hydrogen chloride to the C=C bond | -16.4 | -4.9 | 3.6 |
| C=C(C)CC(=O)CF + O (water) -> CC(CO)CC(=O)CF | addition of water to the C=C bond | -7.9 | 3.9 | -2.8 |
| C1=CNC=CN1 + O (water) -> OC1CNC=CN1 | addition of water to the C=C bond | -15.0 | -3.6 | 2.6 |
| C1=CNC=CN1 + [H][H] (hydrogen) -> C1=CNCCN1 | hydrogenation of the C=C bond | -25.4 | -16.5 | 12.1 |
| C1=CNC=CN1 + BrBr (bromine) -> BrC1NC=CNC1Br | addition of bromine to the C=C bond | -34.7 | -23.8 | 17.5 |
| C1=CNC=CN1 + Cl (hydrogen chloride) -> ClC1CNC=CN1 | addition of hydrogen chloride to the C=C bond | -17.2 | -6.7 | 4.9 |
| C1=CNC=CN1 + Br (hydrogen bromide) -> BrC1CNC=CN1 | addition of hydrogen bromide to the C=C bond | -17.6 | -7.3 | 5.3 |
| COC(=O)CC(C)Br + N (ammonia) -> COC(=O)CC(C)N + Br (hydrogen bromide) | exchange of bromine for amino | 3.2 | 4.0 | -3.0 |
| COC(=O)CC(C)Br + Cl (hydrogen chloride) -> COC(=O)CC(C)Cl + Br (hydrogen bromide) | exchange of bromine for chlorine | 1.8 | 1.7 | -1.3 |
| COC(=O)CC(C)Br + O (water) -> CC(Br)CC(=O)O + CO (methanol) | hydrolysis of the C(=O)-O bond | 5.1 | 3.9 | -2.8 |
| COC(=O)CC(C)Br -> C=CCC(=O)OC + Br (hydrogen bromide) | loss of hydrogen bromide | 19.9 | 8.8 | -6.5 |
| COC(=O)CC(C)Br + C (methane) -> CC (ethane) + COC(=O)CCBr | exchange of groups with methane | 5.7 | 4.2 | -3.1 |
| COC(=O)CC(C)Br + ClCl (chlorine) -> COC(=O)CC(C)(Cl)Br + Cl (hydrogen chloride) | chlorination of a saturated carbon | -25.9 | -24.9 | 18.2 |
| COC(=O)CC(C)Br -> CC=CC(=O)OC + Br (hydrogen bromide) | loss of hydrogen bromide | 15.4 | 4.6 | -3.3 |
| COC(=O)CC(C)Br + ClCl (chlorine) -> CC(Br)CC(=O)OCCl + Cl (hydrogen chloride) | chlorination of a saturated carbon | -27.9 | -27.0 | 19.8 |
| NCCCCBr -> C=CCCN + Br (hydrogen bromide) | loss of hydrogen bromide | 16.9 | 6.1 | -4.4 |
| NCCCCBr + ClCl (chlorine) -> NC(Cl)CCCBr + Cl (hydrogen chloride) | chlorination of a saturated carbon | -36.0 | -35.3 | 25.8 |
| NCCCCBr + N (ammonia) -> NCCCCN + Br (hydrogen bromide) | exchange of bromine for amino | 6.9 | 6.9 | -5.0 |
| NCCCCBr + C (methane) -> CCCCBr + CN (methylamine) | exchange of groups with methane | 5.0 | 2.6 | -1.9 |
| NCCCCBr + Cl (hydrogen chloride) -> NCCCCCl + Br (hydrogen bromide) | exchange of bromine for chlorine | 2.4 | 2.0 | -1.5 |
| NCCCCBr + C (methane) -> CCCBr + CCN (ethylamine) | exchange of groups with methane | 3.1 | 0.7 | -0.5 |
| NCCCCBr + ClCl (chlorine) -> NCC(Cl)CCBr + Cl (hydrogen chloride) | chlorination of a saturated carbon | -32.0 | -31.3 | 22.9 |
| NCC(O)N=O + C (methane) -> CCN (ethylamine) + O=NCO | exchange of groups with methane | 8.2 | 6.0 | -4.4 |
| NCC(O)N=O + ClCl (chlorine) -> NCC(O)(Cl)N=O + Cl (hydrogen chloride) | chlorination of a saturated carbon | -31.8 | -31.1 | 22.8 |
| NCC(O)N=O -> NC=CN=O + O (water) | loss of water | 1.6 | -10.1 | 7.4 |
| NCC(O)N=O -> NCC(=O)N=O + [H][H] (hydrogen) | loss of hydrogen from the alcohol | 23.9 | 14.0 | -10.2 |
| NCC(O)N=O + ClCl (chlorine) -> NC(Cl)C(O)N=O + Cl (hydrogen chloride) | chlorination of a saturated carbon | -32.4 | -31.9 | 23.4 |
| NCC(O)N=O + C (methane) -> CC(O)N=O + CN (methylamine) | exchange of groups with methane | 5.0 | 2.9 | -2.1 |
| N#CCCC(=S)OCN + O (water) -> NCOC(=S)CCC(N)=O | addition of water to the C≡N bond | -19.0 | -7.3 | 5.4 |
| N#CCCC(=S)OCN + ClCl (chlorine) -> N#CC(Cl)CC(=S)OCN + Cl (hydrogen chloride) | chlorination of a saturated carbon | -24.6 | -23.5 | 17.2 |
| N#CCCC(=S)OCN + C (methane) -> CCCC#N + NCOC=S | exchange of groups with methane | 6.8 | 5.1 | -3.7 |
| N#CCCC(=S)OCN + ClCl (chlorine) -> N#CCC(Cl)C(=S)OCN + Cl (hydrogen chloride) | chlorination of a saturated carbon | -26.7 | -25.6 | 18.8 |
| N#CCCC(=S)OCN + C (methane) -> CC#N (acetonitrile) + CCC(=S)OCN | exchange of groups with methane | 0.5 | -0.7 | 0.5 |
| C#CCCC=O + NO (hydroxylamine) -> C#CCCC=NO + O (water) | oxime formation | -12.6 | -11.1 | 8.1 |
| C#CCCC=O + CN (methylamine) -> C#CCCC=NC + O (water) | imine formation with methylamine | -5.2 | -3.8 | 2.8 |
| C#CCCC=O + C (methane) -> C#CC (propyne) + CCC=O (propanal) | exchange of groups with methane | 1.7 | 0.6 | -0.4 |
| C#CCCC=O + ClCl (chlorine) -> C#CCC(Cl)C=O + Cl (hydrogen chloride) | chlorination of a saturated carbon | -26.7 | -26.2 | 19.2 |
| C#CCCC=O + O (water) -> C#CCCC(O)O | hydration of the carbonyl group | -7.8 | 4.3 | -3.1 |
| C#CCCC=O + ClCl (chlorine) -> C#CC(Cl)CC=O + Cl (hydrogen chloride) | chlorination of a saturated carbon | -24.9 | -24.4 | 17.9 |
| C#CCCC=O + OO (hydrogen peroxide) -> C#CCCC(=O)O + O (water) | oxidation of the C(=O)-H group with hydrogen peroxide | -88.5 | -87.4 | 64.0 |
| C#CCCC=O + [H][H] (hydrogen) -> C=CCCC=O | hydrogenation of the C#C bond to C=C | -39.9 | -30.9 | 22.6 |
| C1CC2NSCC2O1 + ClCl (chlorine) -> ClC1COC2CSNC12 + Cl (hydrogen chloride) | chlorination of a saturated carbon | -26.3 | -25.8 | 18.9 |
| C1CC2NSCC2O1 + ClCl (chlorine) -> ClC12CCOC1CSN2 + Cl (hydrogen chloride) | chlorination of a saturated carbon | -31.4 | -30.7 | 22.5 |
| CN1CCC(Cl)C1 -> CN1C=CCC1 + Cl (hydrogen chloride) | loss of hydrogen chloride | 11.1 | 0.7 | -0.5 |
| CN1CCC(Cl)C1 + ClCl (chlorine) -> CN1CCC(Cl)(Cl)C1 + Cl (hydrogen chloride) | chlorination of a saturated carbon | -26.6 | -25.7 | 18.8 |
| CN1CCC(Cl)C1 -> CN1CC=CC1 + Cl (hydrogen chloride) | loss of hydrogen chloride | 15.6 | 5.1 | -3.7 |
| CN1CCC(Cl)C1 + ClCl (chlorine) -> CN1CC(Cl)CC1Cl + Cl (hydrogen chloride) | chlorination of a saturated carbon | -36.1 | -35.5 | 26.0 |
| CN1CCC(Cl)C1 + O (water) -> CN1CCC(O)C1 + Cl (hydrogen chloride) | exchange of chlorine for hydroxyl | 3.4 | 4.4 | -3.2 |